# Reaction thermochemistry, calculated (isolated molecules, 298.15 K, machine-learned potential, ±4 kJ/mol)

reaction: heat of reaction (kJ/mol); ΔG (kJ/mol)
- COc1ccc(CC(=O)OC(C)=O)cc1 + nitric acid (O[N+](=O)[O-]) = COc1ccc(CC(=O)OC(C)=O)c([N+](=O)[O-])c1 + water (O): -120.4; -111.6
- COc1ccc(CC(=O)OC(C)=O)cc1 + nitric acid (O[N+](=O)[O-]) = COc1ccc(CC(=O)OC(C)=O)cc1[N+](=O)[O-] + water (O): -100.5; -94.6
- COc1ccc(CC(=O)OC(C)=O)cc1 + chlorine (ClCl) = COc1ccc(CC(=O)OC(C)=O)c(Cl)c1 + hydrogen chloride (Cl): -125.3; -121.6
- COc1ccc(CC(=O)OC(C)=O)cc1 + chlorine (ClCl) = COc1ccc(CC(=O)OC(C)=O)cc1Cl + hydrogen chloride (Cl): -114.3; -111.4